# Computed effects of one substituent (gas phase, 298.15 K, machine-learned potential, ±0.02 eV)

## Bond dissociation enthalpy

substituent	molecule	product	bond dissociation enthalpy (eV)
trifluoromethyl	O=C(O)C(=O)CC(F)(F)F	O=C(O)C(=O)[CH]C(F)(F)F + [H]	4.223
methylsulfonyl	CS(=O)(=O)CC(=O)C(=O)O	CS(=O)(=O)[CH]C(=O)C(=O)O + [H]	4.293
carboxymethyl	O=C(O)CCC(=O)C(=O)O	O=C(O)C[CH]C(=O)C(=O)O + [H]	3.993
4-nitrophenyl	O=C(O)C(=O)Cc1ccc([N+](=O)[O-])cc1	O=C(O)C(=O)[CH]c1ccc([N+](=O)[O-])cc1 + [H]	3.569
amino	NCC(=O)C(=O)O	N[CH]C(=O)C(=O)O + [H]	3.030
H	CC(=O)C(=O)O	[CH2]C(=O)C(=O)O + [H]	4.120
methyl	CCC(=O)C(=O)O	C[CH]C(=O)C(=O)O + [H]	3.858
oxiranyl	O=C(O)C(=O)CC1CO1	O=C(O)C(=O)[CH]C1CO1 + [H]	3.838
2-hydroxyethyl	O=C(O)C(=O)CCCO	O=C(O)C(=O)[CH]CCO + [H]	3.944
methoxy	COCC(=O)C(=O)O	CO[CH]C(=O)C(=O)O + [H]	3.424
4-fluorophenyl	O=C(O)C(=O)Cc1ccc(F)cc1	O=C(O)C(=O)[CH]c1ccc(F)cc1 + [H]	3.498
fluoro	O=C(O)C(=O)CF	O=C(O)C(=O)[CH]F + [H]	3.843
phenoxy	O=C(O)C(=O)COc1ccccc1	O=C(O)C(=O)[CH]Oc1ccccc1 + [H]	3.525
ethyl	CCCC(=O)C(=O)O	CC[CH]C(=O)C(=O)O + [H]	3.882
silyl	O=C(O)C(=O)C[SiH3]	O=C(O)C(=O)[CH][SiH3] + [H]	4.077
chloro	O=C(O)C(=O)CCl	O=C(O)C(=O)[CH]Cl + [H]	3.783
hydroxymethyl	O=C(O)C(=O)CCO	O=C(O)C(=O)[CH]CO + [H]	3.971
tert-butyl	CC(C)(C)CC(=O)C(=O)O	CC(C)(C)[CH]C(=O)C(=O)O + [H]	3.905
propargyl	C#CCCC(=O)C(=O)O	C#CC[CH]C(=O)C(=O)O + [H]	3.950
formyl	O=CCC(=O)C(=O)O	O=C[CH]C(=O)C(=O)O + [H]	3.904
4-chlorophenyl	O=C(O)C(=O)Cc1ccc(Cl)cc1	O=C(O)C(=O)[CH]c1ccc(Cl)cc1 + [H]	3.504
4-methoxyphenyl	COc1ccc(CC(=O)C(=O)O)cc1	COc1ccc([CH]C(=O)C(=O)O)cc1 + [H]	3.419

## Deprotonation enthalpy

substituent	molecule	product	deprotonation enthalpy (eV)
trifluoromethyl	O=C(Br)CCC(=O)C(F)(F)F	O=C(Br)[CH-]CC(=O)C(F)(F)F	14.552
trimethylsilyl	C[Si](C)(C)C(=O)CCC(=O)Br	C[Si](C)(C)C(=O)C[CH-]C(=O)Br	14.968
methylsulfinyl	CS(=O)C(=O)CCC(=O)Br	CS(=O)C(=O)C[CH-]C(=O)Br	14.584
dimethylamino	CN(C)C(=O)CCC(=O)Br	CN(C)C(=O)C[CH-]C(=O)Br	14.722
methyl	CC(=O)CCC(=O)Br	CC(=O)C[CH-]C(=O)Br	14.725
H	O=CCCC(=O)Br	O=CC[CH-]C(=O)Br	14.680
ethynyl	C#CC(=O)CCC(=O)Br	C#CC(=O)C[CH-]C(=O)Br	14.770